# Acidities (calculated, gas phase, 298.15 K, ±0.02 eV)

## ON=Cc1cncnn1

ion formed	atom	deprotonation enthalpy (eV)
[O-]N=Cc1cncnn1	O	14.716

## CC(=O)OBCN(C)C

ion formed	atom	deprotonation enthalpy (eV)
[CH2-]C(=O)OBCN(C)C	C	15.599

## O=C1CCCC1Br

ion formed	atom	deprotonation enthalpy (eV)
O=C1[CH-]CCC1Br	C	15.442
O=C1CCC[C-]1Br	C	15.453